**Tautomeric equilibria, calculated (isolated molecules, 298.15 K, from a machine-learned potential, ±0.3 kcal/mol)**

| tautomer A | tautomer B | ΔH (A to B) (kcal/mol) | ΔG (A to B) (kcal/mol) |
| --- | --- | --- | --- |
| CC(=CO)CO | CC(C=O)CO | -7.2 | -7.2 |
| CC(CO)C(=N)O | CC(CO)C(N)=O | -13.4 | -13.8 |
| CC(CO)=C(N)O | CC(CO)C(N)=O | -22.4 | -22.4 |
| CC(C=C(O)O)CO | CC(CO)CC(=O)O | -22.6 | -22.6 |
| CC(C=CO)CO | CC(CO)CC=O | -8.5 | -8.2 |
| CC(CO)CC=C(O)O | CC(CO)CCC(=O)O | -23.5 | -23.7 |
| CC(CO)=[N+]([O-])O | CC(CO)[N+](=O)[O-] | -11.6 | -10.9 |